# Bond dissociation enthalpy by substituent (calculated, gas phase, 298.15 K, from a machine-learned potential, ±2 kJ/mol)

{"substituent": "hydroxy", "molecule": "O=C(NC(O)Cc1ccccc1)c1ccccc1", "product": "O=C(NC(O)Cc1ccccc1)c1c[c]ccc1 + [H]", "bond_dissociation_enthalpy_kj_per_mol": 470.7}
{"substituent": "methyl", "molecule": "CC(Cc1ccccc1)NC(=O)c1ccccc1", "product": "CC(Cc1ccccc1)NC(=O)c1c[c]ccc1 + [H]", "bond_dissociation_enthalpy_kj_per_mol": 471.4}
{"substituent": "amino", "molecule": "NC(Cc1ccccc1)NC(=O)c1ccccc1", "product": "NC(Cc1ccccc1)NC(=O)c1c[c]ccc1 + [H]", "bond_dissociation_enthalpy_kj_per_mol": 471.4}
{"substituent": "H", "molecule": "O=C(NCCc1ccccc1)c1ccccc1", "product": "O=C(NCCc1ccccc1)c1c[c]ccc1 + [H]", "bond_dissociation_enthalpy_kj_per_mol": 471.9}
{"substituent": "mercapto", "molecule": "O=C(NC(S)Cc1ccccc1)c1ccccc1", "product": "O=C(NC(S)Cc1ccccc1)c1c[c]ccc1 + [H]", "bond_dissociation_enthalpy_kj_per_mol": 472.0}
{"substituent": "fluoro", "molecule": "O=C(NC(F)Cc1ccccc1)c1ccccc1", "product": "O=C(NC(F)Cc1ccccc1)c1c[c]ccc1 + [H]", "bond_dissociation_enthalpy_kj_per_mol": 472.4}
{"substituent": "chloro", "molecule": "O=C(NC(Cl)Cc1ccccc1)c1ccccc1", "product": "O=C(NC(Cl)Cc1ccccc1)c1c[c]ccc1 + [H]", "bond_dissociation_enthalpy_kj_per_mol": 472.4}
{"substituent": "bromo", "molecule": "O=C(NC(Br)Cc1ccccc1)c1ccccc1", "product": "O=C(NC(Br)Cc1ccccc1)c1c[c]ccc1 + [H]", "bond_dissociation_enthalpy_kj_per_mol": 472.6}

{"substituent": "4-aminophenyl", "molecule": "C=CCCOCOCc1ccc(N)cc1", "product": "C=CC[CH]OCOCc1ccc(N)cc1 + [H]", "bond_dissociation_enthalpy_kj_per_mol": 399.7}
{"substituent": "phenyl", "molecule": "C=CCCOCOCc1ccccc1", "product": "C=CC[CH]OCOCc1ccccc1 + [H]", "bond_dissociation_enthalpy_kj_per_mol": 401.7}
{"substituent": "acetamido", "molecule": "C=CCCOCOCNC(C)=O", "product": "C=CC[CH]OCOCNC(C)=O + [H]", "bond_dissociation_enthalpy_kj_per_mol": 402.3}
{"substituent": "H", "molecule": "C=CCCOCOC", "product": "C=CC[CH]OCOC + [H]", "bond_dissociation_enthalpy_kj_per_mol": 402.7}
{"substituent": "2-furyl", "molecule": "C=CCCOCOCc1ccco1", "product": "C=CC[CH]OCOCc1ccco1 + [H]", "bond_dissociation_enthalpy_kj_per_mol": 402.9}
{"substituent": "silyl", "molecule": "C=CCCOCOC[SiH3]", "product": "C=CC[CH]OCOC[SiH3] + [H]", "bond_dissociation_enthalpy_kj_per_mol": 403.8}

{"substituent": "isopropyl", "molecule": "CC(C)c1cccnc1C(N)=O", "product": "CC(C)c1cc[c]nc1C(N)=O + [H]", "bond_dissociation_enthalpy_kj_per_mol": 451.5}
{"substituent": "tert-butyl", "molecule": "CC(C)(C)c1cccnc1C(N)=O", "product": "CC(C)(C)c1cc[c]nc1C(N)=O + [H]", "bond_dissociation_enthalpy_kj_per_mol": 451.6}
{"substituent": "ethyl", "molecule": "CCc1cccnc1C(N)=O", "product": "CCc1cc[c]nc1C(N)=O + [H]", "bond_dissociation_enthalpy_kj_per_mol": 451.7}
{"substituent": "methylthio", "molecule": "CSc1cccnc1C(N)=O", "product": "CSc1cc[c]nc1C(N)=O + [H]", "bond_dissociation_enthalpy_kj_per_mol": 452.0}
{"substituent": "phenyl", "molecule": "NC(=O)c1ncccc1-c1ccccc1", "product": "NC(=O)c1n[c]ccc1-c1ccccc1 + [H]", "bond_dissociation_enthalpy_kj_per_mol": 452.1}
{"substituent": "carbamoyl", "molecule": "NC(=O)c1cccnc1C(N)=O", "product": "NC(=O)c1cc[c]nc1C(N)=O + [H]", "bond_dissociation_enthalpy_kj_per_mol": 452.2}
{"substituent": "methyl", "molecule": "Cc1cccnc1C(N)=O", "product": "Cc1cc[c]nc1C(N)=O + [H]", "bond_dissociation_enthalpy_kj_per_mol": 452.3}
{"substituent": "vinyl", "molecule": "C=Cc1cccnc1C(N)=O", "product": "C=Cc1cc[c]nc1C(N)=O + [H]", "bond_dissociation_enthalpy_kj_per_mol": 452.3}
{"substituent": "cyclopropyl", "molecule": "NC(=O)c1ncccc1C1CC1", "product": "NC(=O)c1n[c]ccc1C1CC1 + [H]", "bond_dissociation_enthalpy_kj_per_mol": 452.4}
{"substituent": "aminomethyl", "molecule": "NCc1cccnc1C(N)=O", "product": "NCc1cc[c]nc1C(N)=O + [H]", "bond_dissociation_enthalpy_kj_per_mol": 452.4}
{"substituent": "benzyl", "molecule": "NC(=O)c1ncccc1Cc1ccccc1", "product": "NC(=O)c1n[c]ccc1Cc1ccccc1 + [H]", "bond_dissociation_enthalpy_kj_per_mol": 452.5}
{"substituent": "H", "molecule": "2-carbamoylpyridine (NC(=O)c1ccccn1)", "product": "NC(=O)c1ccc[c]n1 + [H]", "bond_dissociation_enthalpy_kj_per_mol": 452.6}
{"substituent": "formyl", "molecule": "NC(=O)c1ncccc1C=O", "product": "NC(=O)c1n[c]ccc1C=O + [H]", "bond_dissociation_enthalpy_kj_per_mol": 453.0}
{"substituent": "hydroxymethyl", "molecule": "NC(=O)c1ncccc1CO", "product": "NC(=O)c1n[c]ccc1CO + [H]", "bond_dissociation_enthalpy_kj_per_mol": 453.1}
{"substituent": "ethynyl", "molecule": "C#Cc1cccnc1C(N)=O", "product": "C#Cc1cc[c]nc1C(N)=O + [H]", "bond_dissociation_enthalpy_kj_per_mol": 453.2}
{"substituent": "mercapto", "molecule": "NC(=O)c1ncccc1S", "product": "NC(=O)c1n[c]ccc1S + [H]", "bond_dissociation_enthalpy_kj_per_mol": 453.3}
{"substituent": "acetyl", "molecule": "CC(=O)c1cccnc1C(N)=O", "product": "CC(=O)c1cc[c]nc1C(N)=O + [H]", "bond_dissociation_enthalpy_kj_per_mol": 453.5}
{"substituent": "bromo", "molecule": "NC(=O)c1ncccc1Br", "product": "NC(=O)c1n[c]ccc1Br + [H]", "bond_dissociation_enthalpy_kj_per_mol": 453.6}
{"substituent": "carboxy", "molecule": "NC(=O)c1ncccc1C(=O)O", "product": "NC(=O)c1n[c]ccc1C(=O)O + [H]", "bond_dissociation_enthalpy_kj_per_mol": 453.6}
{"substituent": "methoxycarbonyl", "molecule": "COC(=O)c1cccnc1C(N)=O", "product": "COC(=O)c1cc[c]nc1C(N)=O + [H]", "bond_dissociation_enthalpy_kj_per_mol": 453.7}
{"substituent": "chloro", "molecule": "NC(=O)c1ncccc1Cl", "product": "NC(=O)c1n[c]ccc1Cl + [H]", "bond_dissociation_enthalpy_kj_per_mol": 453.9}
{"substituent": "trifluoromethyl", "molecule": "NC(=O)c1ncccc1C(F)(F)F", "product": "NC(=O)c1n[c]ccc1C(F)(F)F + [H]", "bond_dissociation_enthalpy_kj_per_mol": 454.0}
{"substituent": "methylsulfonyl", "molecule": "CS(=O)(=O)c1cccnc1C(N)=O", "product": "CS(=O)(=O)c1cc[c]nc1C(N)=O + [H]", "bond_dissociation_enthalpy_kj_per_mol": 454.1}
{"substituent": "dimethylamino", "molecule": "CN(C)c1cccnc1C(N)=O", "product": "CN(C)c1cc[c]nc1C(N)=O + [H]", "bond_dissociation_enthalpy_kj_per_mol": 454.5}
{"substituent": "acetoxy", "molecule": "CC(=O)Oc1cccnc1C(N)=O", "product": "CC(=O)Oc1cc[c]nc1C(N)=O + [H]", "bond_dissociation_enthalpy_kj_per_mol": 455.0}
{"substituent": "methoxy", "molecule": "COc1cccnc1C(N)=O", "product": "COc1cc[c]nc1C(N)=O + [H]", "bond_dissociation_enthalpy_kj_per_mol": 455.0}
{"substituent": "amino", "molecule": "NC(=O)c1ncccc1N", "product": "NC(=O)c1n[c]ccc1N + [H]", "bond_dissociation_enthalpy_kj_per_mol": 455.0}
{"substituent": "cyano", "molecule": "N#Cc1cccnc1C(N)=O", "product": "N#Cc1cc[c]nc1C(N)=O + [H]", "bond_dissociation_enthalpy_kj_per_mol": 455.0}
{"substituent": "acetamido", "molecule": "CC(=O)Nc1cccnc1C(N)=O", "product": "CC(=O)Nc1cc[c]nc1C(N)=O + [H]", "bond_dissociation_enthalpy_kj_per_mol": 455.3}
{"substituent": "fluoro", "molecule": "NC(=O)c1ncccc1F", "product": "NC(=O)c1n[c]ccc1F + [H]", "bond_dissociation_enthalpy_kj_per_mol": 455.7}
{"substituent": "hydroxy", "molecule": "NC(=O)c1ncccc1O", "product": "NC(=O)c1n[c]ccc1O + [H]", "bond_dissociation_enthalpy_kj_per_mol": 456.2}
{"substituent": "nitro", "molecule": "NC(=O)c1ncccc1[N+](=O)[O-]", "product": "NC(=O)c1n[c]ccc1[N+](=O)[O-] + [H]", "bond_dissociation_enthalpy_kj_per_mol": 456.3}